**Electron affinities of radicals (calculated, isolated molecules, 298.15 K, from a machine-learned potential, ±0.6 kcal/mol)**

| radical | anion | electron affinity (kcal/mol) |
| --- | --- | --- |
| COC(=O)[C](N)SC | COC(=O)[C-](N)SC | 30.2 |
| C=CC([S])CC(C=C)OC(F)(F)F | C=CC([S-])CC(C=C)OC(F)(F)F | 61.3 |
| [CH2]S(=O)(=O)CS(=O)(=O)NCC1CC1 | [CH2-]S(=O)(=O)CS(=O)(=O)NCC1CC1 | 66.1 |
| CC(C)c1ccc(C([NH])=O)nc1 | CC(C)c1ccc(C([NH-])=O)nc1 | 66.8 |
| [C]#CCC(C)(C)Cl | [C-]#CCC(C)(C)Cl | 74.7 |
| CS(=O)(=O)[CH]S(=O)(=O)NCC1CC1 | CS(=O)(=O)[CH-]S(=O)(=O)NCC1CC1 | 79.5 |
| [C]#Cc1cscc1C=O | [C-]#Cc1cscc1C=O | 81.4 |
| CS(=O)(=O)CS(=O)(=O)[N]CC1CC1 | CS(=O)(=O)CS(=O)(=O)[N-]CC1CC1 | 84.0 |